Conformers, calculated (gas phase, atoms numbered as in the SMILES, hydrogens last, ±0.004 eV)

C=C(C)C(=O)C[S@](C)=O

conformer: shape | ΔE (eV)
1: C1-C2-C4-O5 168°; C2-C4-C6-S7 86°; C4-C6-S7-C8 42° | 0.000
2: C1-C2-C4-O5 -173°; C2-C4-C6-S7 -85°; C4-C6-S7-C8 -73° | 0.041
3: C1-C2-C4-O5 -170°; C2-C4-C6-S7 -88°; C4-C6-S7-C8 -168° | 0.055
4: C1-C2-C4-O5 6°; C2-C4-C6-S7 86°; C4-C6-S7-C8 52° | 0.078

C=C[C@H](O)/C=C/Cc1ccccc1

1: C1-C2-C3-O4 4°; C2-C3-O4-H18 -173°; C2-C3-C5-C6 -124°; C5-C6-C7-C8 117°; C6-C7-C8-C9 98° | 0.000
2: C1-C2-C3-O4 4°; C2-C3-O4-H18 -174°; C2-C3-C5-C6 -119°; C5-C6-C7-C8 -117°; C6-C7-C8-C9 -104° | 0.000
3: C1-C2-C3-O4 4°; C2-C3-O4-H18 -170°; C2-C3-C5-C6 -119°; C5-C6-C7-C8 3°; C6-C7-C8-C9 -89° | 0.000
4: C1-C2-C3-O4 -121°; C2-C3-O4-H18 53°; C2-C3-C5-C6 115°; C5-C6-C7-C8 118°; C6-C7-C8-C9 -80° | 0.015
5: C1-C2-C3-O4 -125°; C2-C3-O4-H18 -166°; C2-C3-C5-C6 -123°; C5-C6-C7-C8 3°; C6-C7-C8-C9 -88° | 0.019

C=C[C@H](O)/C=C\Cc1ccccc1

1: C1-C2-C3-O4 -120°; C2-C3-O4-H18 53°; C2-C3-C5-C6 -104°; C5-C6-C7-C8 115°; C6-C7-C8-C9 -57° | 0.000
2: C1-C2-C3-O4 143°; C2-C3-O4-H18 -179°; C2-C3-C5-C6 -115°; C5-C6-C7-C8 111°; C6-C7-C8-C9 -79° | 0.009
3: C1-C2-C3-O4 -117°; C2-C3-O4-H18 51°; C2-C3-C5-C6 -108°; C5-C6-C7-C8 -114°; C6-C7-C8-C9 52° | 0.011
4: C1-C2-C3-O4 5°; C2-C3-O4-H18 -168°; C2-C3-C5-C6 -136°; C5-C6-C7-C8 -96°; C6-C7-C8-C9 94° | 0.013
5: C1-C2-C3-O4 5°; C2-C3-O4-H18 -164°; C2-C3-C5-C6 -131°; C5-C6-C7-C8 -103°; C6-C7-C8-C9 -88° | 0.013

C=CC[C@H]1[C@H]2[C@H](c3ccc(OC)cc3)[C@@H]12

1: C1-C2-C3-C4 -117°; C2-C3-C4-C5 -153°; C5-C6-C7-C8 145°; C9-C10-O11-C12 0° | 0.000
2: C1-C2-C3-C4 -119°; C2-C3-C4-C5 81°; C5-C6-C7-C8 143°; C9-C10-O11-C12 -1° | 0.021
3: C1-C2-C3-C4 117°; C2-C3-C4-C5 -156°; C5-C6-C7-C8 -36°; C9-C10-O11-C12 -1° | 0.025
4: C1-C2-C3-C4 -7°; C2-C3-C4-C5 81°; C5-C6-C7-C8 -36°; C9-C10-O11-C12 0° | 0.034

COc1ccccc1N

1: C1-O2-C3-C4 -1°; C7-C8-N9-H17 161° | 0.000
2: C1-O2-C3-C4 -92°; C7-C8-N9-H17 -26° | 0.081

COCC(=O)O/N=C/P(C)C

1: C1-O2-C3-C4 75°; O2-C3-C4-O5 -2°; C3-C4-O6-N7 -2°; C4-O6-N7-C8 -179°; N7-C8-P9-C10 -122° | 0.000
2: C1-O2-C3-C4 -75°; O2-C3-C4-O5 2°; C3-C4-O6-N7 1°; C4-O6-N7-C8 179°; N7-C8-P9-C10 -122° | 0.003
3: C1-O2-C3-C4 -76°; O2-C3-C4-O5 3°; C3-C4-O6-N7 -1°; C4-O6-N7-C8 178°; N7-C8-P9-C10 -124° | 0.004
4: C1-O2-C3-C4 -74°; O2-C3-C4-O5 2°; C3-C4-O6-N7 -178°; C4-O6-N7-C8 -176°; N7-C8-P9-C10 18° | 0.009
5: C1-O2-C3-C4 -73°; O2-C3-C4-O5 -4°; C3-C4-O6-N7 176°; C4-O6-N7-C8 173°; N7-C8-P9-C10 -19° | 0.010